Effects of one substituent, computed (gas phase, 298.15 K, ±2 kJ/mol)

Bond dissociation enthalpy

{"substituent": "cyanomethyl", "molecule": "N#CCC(CC(F)F)N=O", "product": "N#CC[CH]N=O + [CH2]C(F)F", "bond_dissociation_enthalpy_kj_per_mol": 259.5}
{"substituent": "amino", "molecule": "NC(CC(F)F)N=O", "product": "N[CH]N=O + [CH2]C(F)F", "bond_dissociation_enthalpy_kj_per_mol": 254.2}
{"substituent": "aminomethyl", "molecule": "NCC(CC(F)F)N=O", "product": "NC[CH]N=O + [CH2]C(F)F", "bond_dissociation_enthalpy_kj_per_mol": 254.2}
{"substituent": "dimethylphosphino", "molecule": "CP(C)C(CC(F)F)N=O", "product": "CP(C)[CH]N=O + [CH2]C(F)F", "bond_dissociation_enthalpy_kj_per_mol": 249.7}
{"substituent": "acetamido", "molecule": "CC(=O)NC(CC(F)F)N=O", "product": "CC(=O)N[CH]N=O + [CH2]C(F)F", "bond_dissociation_enthalpy_kj_per_mol": 253.1}
{"substituent": "cyano", "molecule": "N#CC(CC(F)F)N=O", "product": "N#C[CH]N=O + [CH2]C(F)F", "bond_dissociation_enthalpy_kj_per_mol": 250.5}
{"substituent": "propargyl", "molecule": "C#CCC(CC(F)F)N=O", "product": "C#CC[CH]N=O + [CH2]C(F)F", "bond_dissociation_enthalpy_kj_per_mol": 255.7}
{"substituent": "H", "molecule": "O=NCCC(F)F", "product": "[CH2]N=O + [CH2]C(F)F", "bond_dissociation_enthalpy_kj_per_mol": 259.9}

{"substituent": "H", "molecule": "N#Cc1ccc2nc[nH]c2c1", "product": "N#Cc1c[c]c2nc[nH]c2c1 + [H]", "bond_dissociation_enthalpy_kj_per_mol": 482.1}
{"substituent": "ethynyl", "molecule": "C#Cc1nc2ccc(C#N)cc2[nH]1", "product": "C#Cc1nc2[c]cc(C#N)cc2[nH]1 + [H]", "bond_dissociation_enthalpy_kj_per_mol": 483.0}
{"substituent": "methylthio", "molecule": "CSc1nc2ccc(C#N)cc2[nH]1", "product": "CSc1nc2[c]cc(C#N)cc2[nH]1 + [H]", "bond_dissociation_enthalpy_kj_per_mol": 481.8}
{"substituent": "aminomethyl", "molecule": "N#Cc1ccc2nc(CN)[nH]c2c1", "product": "N#Cc1c[c]c2nc(CN)[nH]c2c1 + [H]", "bond_dissociation_enthalpy_kj_per_mol": 481.2}
{"substituent": "mercapto", "molecule": "N#Cc1ccc2nc(S)[nH]c2c1", "product": "N#Cc1c[c]c2nc(S)[nH]c2c1 + [H]", "bond_dissociation_enthalpy_kj_per_mol": 482.5}
{"substituent": "phenyl", "molecule": "N#Cc1ccc2nc(-c3ccccc3)[nH]c2c1", "product": "N#Cc1c[c]c2nc(-c3ccccc3)[nH]c2c1 + [H]", "bond_dissociation_enthalpy_kj_per_mol": 482.0}
{"substituent": "hydroxy", "molecule": "N#Cc1ccc2nc(O)[nH]c2c1", "product": "N#Cc1c[c]c2nc(O)[nH]c2c1 + [H]", "bond_dissociation_enthalpy_kj_per_mol": 482.1}
{"substituent": "acetyl", "molecule": "CC(=O)c1nc2ccc(C#N)cc2[nH]1", "product": "CC(=O)c1nc2[c]cc(C#N)cc2[nH]1 + [H]", "bond_dissociation_enthalpy_kj_per_mol": 482.8}
{"substituent": "hydroxymethyl", "molecule": "N#Cc1ccc2nc(CO)[nH]c2c1", "product": "N#Cc1c[c]c2nc(CO)[nH]c2c1 + [H]", "bond_dissociation_enthalpy_kj_per_mol": 481.5}
{"substituent": "methoxycarbonyl", "molecule": "COC(=O)c1nc2ccc(C#N)cc2[nH]1", "product": "COC(=O)c1nc2[c]cc(C#N)cc2[nH]1 + [H]", "bond_dissociation_enthalpy_kj_per_mol": 483.1}
{"substituent": "isopropyl", "molecule": "CC(C)c1nc2ccc(C#N)cc2[nH]1", "product": "CC(C)c1nc2[c]cc(C#N)cc2[nH]1 + [H]", "bond_dissociation_enthalpy_kj_per_mol": 481.4}
{"substituent": "nitro", "molecule": "N#Cc1ccc2nc([N+](=O)[O-])[nH]c2c1", "product": "N#Cc1c[c]c2nc([N+](=O)[O-])[nH]c2c1 + [H]", "bond_dissociation_enthalpy_kj_per_mol": 485.3}
{"substituent": "ethyl", "molecule": "CCc1nc2ccc(C#N)cc2[nH]1", "product": "CCc1nc2[c]cc(C#N)cc2[nH]1 + [H]", "bond_dissociation_enthalpy_kj_per_mol": 481.6}
{"substituent": "carbamoyl", "molecule": "N#Cc1ccc2nc(C(N)=O)[nH]c2c1", "product": "N#Cc1c[c]c2nc(C(N)=O)[nH]c2c1 + [H]", "bond_dissociation_enthalpy_kj_per_mol": 482.4}
{"substituent": "cyclopropyl", "molecule": "N#Cc1ccc2nc(C3CC3)[nH]c2c1", "product": "N#Cc1c[c]c2nc(C3CC3)[nH]c2c1 + [H]", "bond_dissociation_enthalpy_kj_per_mol": 481.5}
{"substituent": "tert-butyl", "molecule": "CC(C)(C)c1nc2ccc(C#N)cc2[nH]1", "product": "CC(C)(C)c1nc2[c]cc(C#N)cc2[nH]1 + [H]", "bond_dissociation_enthalpy_kj_per_mol": 481.4}
{"substituent": "methoxy", "molecule": "COc1nc2ccc(C#N)cc2[nH]1", "product": "COc1nc2[c]cc(C#N)cc2[nH]1 + [H]", "bond_dissociation_enthalpy_kj_per_mol": 481.8}
{"substituent": "cyano", "molecule": "N#Cc1ccc2nc(C#N)[nH]c2c1", "product": "N#Cc1c[c]c2nc(C#N)[nH]c2c1 + [H]", "bond_dissociation_enthalpy_kj_per_mol": 484.5}
{"substituent": "carboxy", "molecule": "N#Cc1ccc2nc(C(=O)O)[nH]c2c1", "product": "N#Cc1c[c]c2nc(C(=O)O)[nH]c2c1 + [H]", "bond_dissociation_enthalpy_kj_per_mol": 483.6}
{"substituent": "acetamido", "molecule": "CC(=O)Nc1nc2ccc(C#N)cc2[nH]1", "product": "CC(=O)Nc1nc2[c]cc(C#N)cc2[nH]1 + [H]", "bond_dissociation_enthalpy_kj_per_mol": 481.6}

Proton affinity

{"substituent": "ethynyl", "molecule": "C#Cc1cc(Br)on1", "product": "C#Cc1cc(Br)o[nH+]1", "proton_affinity_kj_per_mol": 843.1}
{"substituent": "amino", "molecule": "Nc1cc(Br)on1", "product": "Nc1cc(Br)o[nH+]1", "proton_affinity_kj_per_mol": 880.7}
{"substituent": "cyano", "molecule": "N#Cc1cc(Br)on1", "product": "N#Cc1cc(Br)o[nH+]1", "proton_affinity_kj_per_mol": 780.8}
{"substituent": "carboxy", "molecule": "O=C(O)c1cc(Br)on1", "product": "O=C(O)c1cc(Br)o[nH+]1", "proton_affinity_kj_per_mol": 827.7}
{"substituent": "nitro", "molecule": "O=[N+]([O-])c1cc(Br)on1", "product": "O=[N+]([O-])c1cc(Br)o[nH+]1", "proton_affinity_kj_per_mol": 779.1}
{"substituent": "aminomethyl", "molecule": "NCc1cc(Br)on1", "product": "NCc1cc(Br)o[nH+]1", "proton_affinity_kj_per_mol": 886.5}
{"substituent": "H", "molecule": "Brc1ccno1", "product": "Brc1cc[nH+]o1", "proton_affinity_kj_per_mol": 836.3}
{"substituent": "fluoro", "molecule": "Fc1cc(Br)on1", "product": "Fc1cc(Br)o[nH+]1", "proton_affinity_kj_per_mol": 807.4}
{"substituent": "methylsulfonyl", "molecule": "CS(=O)(=O)c1cc(Br)on1", "product": "CS(=O)(=O)c1cc(Br)o[nH+]1", "proton_affinity_kj_per_mol": 813.4}
{"substituent": "hydroxy", "molecule": "Oc1cc(Br)on1", "product": "Oc1cc(Br)o[nH+]1", "proton_affinity_kj_per_mol": 842.7}
{"substituent": "acetoxy", "molecule": "CC(=O)Oc1cc(Br)on1", "product": "CC(=O)Oc1cc(Br)o[nH+]1", "proton_affinity_kj_per_mol": 872.7}
{"substituent": "chloro", "molecule": "Clc1cc(Br)on1", "product": "Clc1cc(Br)o[nH+]1", "proton_affinity_kj_per_mol": 822.8}
{"substituent": "4-nitrophenyl", "molecule": "O=[N+]([O-])c1ccc(-c2cc(Br)on2)cc1", "product": "O=[N+]([O-])c1ccc(-c2cc(Br)o[nH+]2)cc1", "proton_affinity_kj_per_mol": 840.5}
{"substituent": "vinyl", "molecule": "C=Cc1cc(Br)on1", "product": "C=Cc1cc(Br)o[nH+]1", "proton_affinity_kj_per_mol": 860.3}